## Calculated electron affinities of radicals (gas phase, 298.15 K, ±0.4 kcal/mol)

radical       anion          electron affinity (kcal/mol)
[C]#CCCN=C=S  [C-]#CCCN=C=S  78.8